Calculated conformers (isolated molecules, atoms numbered as in the SMILES, hydrogens last, ±0.1 kcal/mol):

C[C@H]1CCO[C@]2(/C=C\c3c[nH]cn3)N[C@H](/C=N/O)C[C@H]2C1:

| conformer | shape | energy above the lowest (kcal/mol) |
| --- | --- | --- |
| 1 | O5-C6-C7-C8 -55°; C7-C8-C9-C10 -4°; N14-C15-C16-N17 -12°; C16-N17-O18-H38 -179° | 0.00 |
| 2 | O5-C6-C7-C8 -54°; C7-C8-C9-C10 8°; N14-C15-C16-N17 123°; C16-N17-O18-H38 179° | 0.10 |
| 3 | O5-C6-C7-C8 -53°; C7-C8-C9-C10 -8°; N14-C15-C16-N17 117°; C16-N17-O18-H38 179° | 1.07 |

C[C@H]1CCO[C@]2(/C=C\c3c[nH]cn3)N[C@@H](/C=N/O)C[C@@H]2C1:

| conformer | shape | energy above the lowest (kcal/mol) |
| --- | --- | --- |
| 1 | O5-C6-C7-C8 -126°; C7-C8-C9-C10 -154°; N14-C15-C16-N17 -120°; C16-N17-O18-H38 177°; hydrogen bond N14-H···N13 1.93 Å | 0.00 |
| 2 | O5-C6-C7-C8 -70°; C7-C8-C9-C10 23°; N14-C15-C16-N17 130°; C16-N17-O18-H38 180° | 1.16 |
| 3 | O5-C6-C7-C8 -49°; C7-C8-C9-C10 -8°; N14-C15-C16-N17 2°; C16-N17-O18-H38 179° | 1.37 |
| 4 | O5-C6-C7-C8 -50°; C7-C8-C9-C10 -6°; N14-C15-C16-N17 -118°; C16-N17-O18-H38 -179° | 2.07 |

C[C@H]1CCO[C@@]2(/C=C/c3c[nH]cn3)N[C@@H](/C=N\O)C[C@@H]2C1:

| conformer | shape | energy above the lowest (kcal/mol) |
| --- | --- | --- |
| 1 | O5-C6-C7-C8 -2°; C7-C8-C9-C10 -178°; N14-C15-C16-N17 -171°; C16-N17-O18-H38 178° | 0.00 |
| 2 | O5-C6-C7-C8 20°; C7-C8-C9-C10 -179°; N14-C15-C16-N17 -169°; C16-N17-O18-H38 178° | 0.22 |
| 3 | O5-C6-C7-C8 37°; C7-C8-C9-C10 179°; N14-C15-C16-N17 -169°; C16-N17-O18-H38 178° | 1.12 |

C[C@H]1CCO[C@H]2C[C@H](NCc3ccnnn3)[C@@H](C(=O)O)O[C@@H](C)[C@@H]12:

| conformer | shape | energy above the lowest (kcal/mol) |
| --- | --- | --- |
| 1 | C7-C8-N9-C10 -51°; C8-N9-C10-C11 -61°; N9-C10-C11-C12 -71°; C8-C17-C18-O19 -58°; C17-C18-O20-H43 1°; C1 on C2 equatorial; C7 on C6 equatorial; C22 on C24 axial; hydrogen bond N9-H···O19 2.18 Å; hydrogen bond O20-H···O21 1.85 Å | 0.00 |
| 2 | C7-C8-N9-C10 80°; C8-N9-C10-C11 87°; N9-C10-C11-C12 36°; C8-C17-C18-O19 -116°; C17-C18-O20-H43 178° | 2.51 |
| 3 | C7-C8-N9-C10 64°; C8-N9-C10-C11 71°; N9-C10-C11-C12 22°; C8-C17-C18-O19 37°; C17-C18-O20-H43 -176°; C1 on C2 equatorial; C7 on C6 equatorial; C22 on C24 axial | 2.74 |
| 4 | C7-C8-N9-C10 87°; C8-N9-C10-C11 179°; N9-C10-C11-C12 -81°; C8-C17-C18-O19 133°; C17-C18-O20-H43 9°; hydrogen bond O20-H···N9 1.72 Å | 2.88 |

C[C@H]1CCO[C@H]2C[C@@H](NCc3ccnnn3)[C@H](C(=O)O)O[C@@H](C)[C@H]12:

| conformer | shape | energy above the lowest (kcal/mol) |
| --- | --- | --- |
| 1 | C7-C8-N9-C10 -74°; C8-N9-C10-C11 -68°; N9-C10-C11-C12 -43°; C8-C17-C18-O19 -142°; C17-C18-O20-H43 -10°; C1 on C2 equatorial; C7 on C6 equatorial; C22 on C24 equatorial; hydrogen bond O20-H···N9 1.71 Å | 0.00 |
| 2 | C7-C8-N9-C10 -55°; C8-N9-C10-C11 -55°; N9-C10-C11-C12 -33°; C8-C17-C18-O19 -16°; C17-C18-O20-H43 176°; hydrogen bond N9-H···O19 2.17 Å | 0.26 |
| 3 | C7-C8-N9-C10 -122°; C8-N9-C10-C11 57°; N9-C10-C11-C12 -118°; C8-C17-C18-O19 -38°; C17-C18-O20-H43 176° | 0.30 |
| 4 | C7-C8-N9-C10 -56°; C8-N9-C10-C11 -179°; N9-C10-C11-C12 -19°; C8-C17-C18-O19 -13°; C17-C18-O20-H43 176°; hydrogen bond N9-H···O19 2.13 Å | 1.23 |
| 5 | C7-C8-N9-C10 -71°; C8-N9-C10-C11 -74°; N9-C10-C11-C12 -31°; C8-C17-C18-O19 -46°; C17-C18-O20-H43 176° | 1.30 |

C[C@H]1CCO[C@H]2C[C@@H](NCc3ccnnn3)[C@@H](C(=O)O)O[C@@H](C)[C@H]12:

| conformer | shape | energy above the lowest (kcal/mol) |
| --- | --- | --- |
| 1 | C7-C8-N9-C10 52°; C8-N9-C10-C11 167°; N9-C10-C11-C12 -91°; C8-C17-C18-O19 108°; C17-C18-O20-H43 175°; C1 on C2 equatorial; C7 on C6 equatorial; C22 on C24 equatorial | 0.00 |
| 2 | C7-C8-N9-C10 58°; C8-N9-C10-C11 172°; N9-C10-C11-C12 -88°; C8-C17-C18-O19 -172°; C17-C18-O20-H43 7°; C1 on C2 equatorial; C7 on C6 equatorial; C22 on C24 equatorial; hydrogen bond O20-H···N9 1.70 Å | 1.49 |
| 3 | C7-C8-N9-C10 -57°; C8-N9-C10-C11 95°; N9-C10-C11-C12 32°; C8-C17-C18-O19 -49°; C17-C18-O20-H43 -3°; hydrogen bond N9-H···O19 2.25 Å; hydrogen bond O20-H···O21 1.87 Å | 1.67 |
| 4 | C7-C8-N9-C10 -55°; C8-N9-C10-C11 177°; N9-C10-C11-C12 -30°; C8-C17-C18-O19 134°; C17-C18-O20-H43 -176°; C1 on C2 equatorial; C7 on C6 equatorial; C22 on C24 equatorial | 3.21 |